# Calculated proton affinities (isolated molecules, 298.15 K, from a machine-learned potential, ±0.02 eV)

## CC(=O)NCOC(=O)NCCN

ion formed	atom	proton affinity (eV)
CC(=O)NCOC(=O)NCC[NH3+]	N	10.359
CC(=O)NCOC(=[OH+])NCCN	O	9.857
CC(=[OH+])NCOC(=O)NCCN	O	9.419

## CCCOC(=O)c1cccc(C#N)c1

ion formed	atom	proton affinity (eV)
CCCOC(=[OH+])c1cccc(C#N)c1	O	8.527
CCCOC(=O)c1cccc(C#[NH+])c1	N	8.409
CCC[OH+]C(=O)c1cccc(C#N)c1	O	7.670

## O=CC1CCCC(OO)C1

ion formed	atom	proton affinity (eV)
OOC1CCCC(C=[OH+])C1	O	8.931
O=CC1CCCC([OH+]O)C1	O	7.943

## COC(=O)C1CC(OC)CO1

ion formed	atom	proton affinity (eV)
COC(=[OH+])C1CC(OC)CO1	O	9.371
COC(=O)C1CC(OC)C[OH+]1	O	9.001
COC1COC(C(=O)[OH+]C)C1	O	8.391

## C#CCOC(=O)NCN

ion formed	atom	proton affinity (eV)
C#CCOC(=O)NC[NH3+]	N	9.539
C#CCOC(=[OH+])NCN	O	9.386

## COc1cccc(C=O)c1C(C)C

ion formed	atom	proton affinity (eV)
COc1cccc(C=[OH+])c1C(C)C	O	8.965
C[OH+]c1cccc(C=O)c1C(C)C	O	8.258

## CCc1cccc(C(=O)Cc2ccccc2)c1

ion formed	atom	proton affinity (eV)
CCc1cccc(C(=[OH+])Cc2ccccc2)c1	O	9.313